# Computed enthalpies of isomers (isolated molecules, 298.15 K)

## C10H16F3NO4 (±3 kJ/mol)

isomer: relative enthalpy (kJ/mol)
NC[C@H]1O[C@@H](C(F)F)[C@H](C(=O)O)C[C@]1(F)CCO: 0.0
CCO[C@]1(C(F)(F)F)CCC[C@@H](CC[N+](=O)[O-])O1: 245.4

## C3H3NO2 (±1.2 kJ/mol)

N#CCC(=O)O: 0.0
N#CC/C=[O+]\[O-]: 466.9